Conformers, calculated (isolated molecules, atoms numbered as in the SMILES, hydrogens last, ±0.4 kJ/mol):

C=C[C@@H](N/C=C\OC)c1ccc([N+](=O)[O-])cc1:

conformer: shape | energy above the lowest (kJ/mol)
- 1: C1-C2-C3-N4 121°; C2-C3-N4-C5 -173°; C3-N4-C5-C6 143°; C5-C6-O7-C8 -161°; C2-C3-C9-C10 93° | 0.00
- 2: C1-C2-C3-N4 121°; C2-C3-N4-C5 -173°; C3-N4-C5-C6 143°; C5-C6-O7-C8 162°; C2-C3-C9-C10 -87° | 0.70
- 3: C1-C2-C3-N4 124°; C2-C3-N4-C5 -65°; C3-N4-C5-C6 -144°; C5-C6-O7-C8 179°; C2-C3-C9-C10 96° | 1.74
- 4: C1-C2-C3-N4 123°; C2-C3-N4-C5 -65°; C3-N4-C5-C6 -142°; C5-C6-O7-C8 -170°; C2-C3-C9-C10 97° | 1.95

C=C[C@@H](N/C=C/Oc1ccccc1)C(C)=O:

- 1: C1-C2-C3-N4 133°; C2-C3-N4-C5 -57°; C3-N4-C5-C6 -17°; C5-C6-O7-C8 -131°; C6-O7-C8-C9 14° | 0.00
- 2: C1-C2-C3-N4 135°; C2-C3-N4-C5 -170°; C3-N4-C5-C6 -5°; C5-C6-O7-C8 140°; C6-O7-C8-C9 168° | 2.90
- 3: C1-C2-C3-N4 121°; C2-C3-N4-C5 -77°; C3-N4-C5-C6 -142°; C5-C6-O7-C8 127°; C6-O7-C8-C9 -18° | 5.27

C=C[C@@H](N/C=C\Oc1ccccc1)C(C)=O:

- 1: C1-C2-C3-N4 129°; C2-C3-N4-C5 -53°; C3-N4-C5-C6 -33°; C5-C6-O7-C8 144°; C6-O7-C8-C9 -20° | 0.00
- 2: C1-C2-C3-N4 -14°; C2-C3-N4-C5 -172°; C3-N4-C5-C6 148°; C5-C6-O7-C8 143°; C6-O7-C8-C9 161° | 7.79
- 3: C1-C2-C3-N4 131°; C2-C3-N4-C5 -173°; C3-N4-C5-C6 146°; C5-C6-O7-C8 -144°; C6-O7-C8-C9 -160° | 9.39
- 4: C1-C2-C3-N4 12°; C2-C3-N4-C5 62°; C3-N4-C5-C6 -150°; C5-C6-O7-C8 138°; C6-O7-C8-C9 -20° | 9.90
- 5: C1-C2-C3-N4 -14°; C2-C3-N4-C5 -175°; C3-N4-C5-C6 156°; C5-C6-O7-C8 73°; C6-O7-C8-C9 3° | 10.62

C=C[C@@H](N/C=C/Oc1ccccc1)C(F)(F)F:

- 1: C1-C2-C3-N4 -2°; C2-C3-N4-C5 -73°; C3-N4-C5-C6 -7°; C5-C6-O7-C8 -133°; C6-O7-C8-C9 -166° | 0.00
- 2: C1-C2-C3-N4 12°; C2-C3-N4-C5 -161°; C3-N4-C5-C6 -137°; C5-C6-O7-C8 -131°; C6-O7-C8-C9 -161° | 0.70
- 3: C1-C2-C3-N4 15°; C2-C3-N4-C5 -155°; C3-N4-C5-C6 9°; C5-C6-O7-C8 132°; C6-O7-C8-C9 -16° | 2.19
- 4: C1-C2-C3-N4 13°; C2-C3-N4-C5 -161°; C3-N4-C5-C6 -141°; C5-C6-O7-C8 132°; C6-O7-C8-C9 162° | 3.14

C=C[C@@H](N/C=C\Oc1ccccc1)C(F)(F)F:

- 1: C1-C2-C3-N4 12°; C2-C3-N4-C5 -159°; C3-N4-C5-C6 -147°; C5-C6-O7-C8 136°; C6-O7-C8-C9 160° | 0.00
- 2: C1-C2-C3-N4 12°; C2-C3-N4-C5 -162°; C3-N4-C5-C6 -151°; C5-C6-O7-C8 143°; C6-O7-C8-C9 161° | 0.08
- 3: C1-C2-C3-N4 18°; C2-C3-N4-C5 66°; C3-N4-C5-C6 151°; C5-C6-O7-C8 142°; C6-O7-C8-C9 160° | 4.33
- 4: C1-C2-C3-N4 117°; C2-C3-N4-C5 -69°; C3-N4-C5-C6 -31°; C5-C6-O7-C8 144°; C6-O7-C8-C9 -20° | 4.92
- 5: C1-C2-C3-N4 15°; C2-C3-N4-C5 -160°; C3-N4-C5-C6 25°; C5-C6-O7-C8 -141°; C6-O7-C8-C9 -160° | 6.64

C=C[C@@H](N/C=C\Oc1ccccc1)C1CCC1:

- 1: C1-C2-C3-N4 -5°; C2-C3-N4-C5 -76°; C3-N4-C5-C6 143°; C5-C6-O7-C8 -134°; C6-O7-C8-C9 -163° | 0.00
- 2: C1-C2-C3-N4 7°; C2-C3-N4-C5 -162°; C3-N4-C5-C6 -145°; C5-C6-O7-C8 140°; C6-O7-C8-C9 -17° | 1.72
- 3: C1-C2-C3-N4 6°; C2-C3-N4-C5 -151°; C3-N4-C5-C6 -155°; C5-C6-O7-C8 87°; C6-O7-C8-C9 -163° | 3.02
- 4: C1-C2-C3-N4 -128°; C2-C3-N4-C5 -150°; C3-N4-C5-C6 -150°; C5-C6-O7-C8 140°; C6-O7-C8-C9 163° | 7.07
- 5: C1-C2-C3-N4 3°; C2-C3-N4-C5 -149°; C3-N4-C5-C6 -155°; C5-C6-O7-C8 -76°; C6-O7-C8-C9 177° | 7.28